Bonds broken and formed (computed, gas phase, 298.15 K, bond dissociation enthalpies in kcal/mol, ±0.5 kcal/mol):

C=Cc1cccc(C=O)c1C(C)(C)C + O (water) -> O=CO (formic acid) + C=Cc1ccccc1C(C)(C)C; broken C-C in C=Cc1cccc(C=O)c1C(C)(C)C 86.0, O-H in O (water) 118.6; formed C-O in O=CO (formic acid) 109.2, C-H in C=Cc1ccccc1C(C)(C)C 109.9; ΔH 204.6 - 219.1 = -14.5 kcal/mol

C=CN1CCC(F)C1 + N (ammonia) -> NN1CCC(F)C1 + C=C (ethylene); broken N-C in C=CN1CCC(F)C1 94.8, N-H in N (ammonia) 107.2; formed N-N in NN1CCC(F)C1 60.1, C-H in C=C (ethylene) 110.5; ΔH 202.0 - 170.6 = 31.4 kcal/mol